Conformers of CS(=O)(=O)c1cc(C2CC2)c(O)o1 (computed, isolated molecules, atoms numbered as in the SMILES, hydrogens last, from a machine-learned potential, ±0.004 eV)

conformer	shape	ΔE (eV)
1	C1-S2-C5-C6 -112°; C6-C7-C8-C9 -131°; C7-C11-O12-H23 -2°	0.000
2	C1-S2-C5-C6 -113°; C6-C7-C8-C9 62°; C7-C11-O12-H23 0°	0.004
3	C1-S2-C5-C6 -111°; C6-C7-C8-C9 36°; C7-C11-O12-H23 -166°	0.014
4	C1-S2-C5-C6 109°; C6-C7-C8-C9 -135°; C7-C11-O12-H23 174°	0.025